Enthalpies of isomers of C9H14OS, calculated (isolated molecules, 298.15 K, from a machine-learned potential, ±0.009 eV)

isomer                     enthalpy above the lowest of these (eV)
C=C[C@@H](OC)S/C=C/C(=C)C  0.000
C=C[C@@H](OC)S/C=C\C(=C)C  0.093